Computed reaction thermochemistry (gas phase, 298.15 K, machine-learned potential, ±0.6 kcal/mol):

| reaction | ΔH (kcal/mol) | ΔG (kcal/mol) |
| --- | --- | --- |
| C1CSC2CCOC2C1 + ClCl (chlorine) → ClC1CC2SCCCC2O1 + Cl (hydrogen chloride) | -33.3 | -32.6 |
| C1CSC2CCOC2C1 + ClCl (chlorine) → ClC1CCSC2CCOC12 + Cl (hydrogen chloride) | -29.7 | -29.2 |
| C1CSC2CCSC2C1 + OO (hydrogen peroxide) → O=S1CCC2SCCCC21 + O (water) | -51.7 | -50.6 |
| C1CSC2CCSC2C1 + ClCl (chlorine) → ClC1CCSC2CCSC12 + Cl (hydrogen chloride) | -30.5 | -29.9 |